# Calculated enthalpies of isomers (isolated molecules, 298.15 K, from a machine-learned potential, ±0.3 kcal/mol)

## C7H10N4S

isomer: relative enthalpy (kcal/mol)
- C1N[C@H]2c3nn[nH]c3CC[C@H]2S1: 0.0
- C1N[C@H]2c3nn[nH]c3CC[C@@H]2S1: 4.6

## C12H12FN5O3S

- CN[C@H](O)N(O)c1nsc(/C=N/c2ccncc2F)c1C=O: 0.0
- CN[C@H](O)N(O)c1nsc(/C=N\c2ccncc2F)c1C=O: 2.3

## C8H16N2O2S

- CN(C/C=N/O)[C@H]1CCCCSO1: 0.0
- CN(C/C=N\O)[C@H]1CCCCSO1: 0.2

## C10H22FN5O2S2Si

- CNCN([C@H](N)[Si](C)(C)C)[C@H](O)[C@@H](S)Oc1nc(F)ns1: 0.0
- CNCN([C@H](N)[Si](C)(C)C)[C@H](O)[C@H](S)Oc1nc(F)ns1: 0.6
- CNCN([C@H](O)[C@H](S)Oc1nc(F)ns1)[C@@H](N)[Si](C)(C)C: 2.9
- CNCN([C@H](O)[C@@H](S)Oc1nc(F)ns1)[C@@H](N)[Si](C)(C)C: 3.3

## C17H31NO2

- CC(C)[C@H]1COC[C@@H]1[C@@H](C)CC(=O)NC1CCCCC1: 0.0
- CC(C)[C@H]1COC[C@H]1[C@@H](C)CC(=O)NC1CCCCC1: 1.7
- CC(C)[C@H]1COC[C@@H]1[C@H](C)CC(=O)NC1CCCCC1: 1.9
- CC(C)[C@H]1COC[C@H]1[C@H](C)CC(=O)NC1CCCCC1: 5.5

## C9H15O2P

- C=C(C)COC(=O)/C=C/P(C)C: 0.0
- C=C(C)COC(=O)/C=C\P(C)C: 0.7